Relaxed molecules, calculated positions (Å). Atoms in no particular order

C1: at (0.887, -0.119, 1.728)
H2: at (1.924, -2.005, 0.263)
H3: at (-1.200, -0.562, 1.809)
H4: at (3.551, 0.015, 3.811)
C5: at (-2.698, 0.782, -2.454)
H6: at (2.411, 2.820, 1.043)
C7: at (1.237, -2.551, -0.382)
C8: at (-1.659, -0.253, -2.058)
H9: at (-3.638, 0.542, -1.954)
N10: at (3.079, 1.488, 2.457)
C11: at (1.119, 1.107, 1.113)
C12: at (-0.562, -0.975, -0.130)
H13: at (-0.162, -1.983, 1.735)
H14: at (-1.958, -1.247, -2.399)
H15: at (1.652, -1.460, 3.232)
O16: at (0.254, -1.692, -0.950)
H17: at (-0.705, -0.031, -2.546)
H18: at (-1.334, 2.454, -2.601)
H19: at (-2.098, 2.277, -1.021)
N20: at (-1.494, -0.265, -0.609)
C21: at (2.847, 0.312, 3.044)
C22: at (2.215, 1.864, 1.510)
H23: at (1.784, -2.963, -1.223)
H24: at (-3.017, 2.929, -2.379)
H25: at (0.455, 1.468, 0.339)
H26: at (-2.875, 0.707, -3.528)
C27: at (-2.265, 2.194, -2.094)
C28: at (-0.302, -0.973, 1.351)
C29: at (1.779, -0.517, 2.719)
H30: at (0.772, -3.364, 0.175)

Bonds of each atom but hydrogen, with their lengths:
C1: C11 1.391, C28 1.512, C29 1.391
C5: C8 1.519, H9 1.091, H26 1.091, C27 1.520
C7: H2 1.089, O16 1.424, H23 1.085, H30 1.090
C8: C5 1.519, H14 1.093, H17 1.094, N20 1.458
N10: C21 1.335, C22 1.336
C11: C1 1.391, C22 1.390, H25 1.082
C12: O16 1.361, N20 1.266, C28 1.504
O16: C7 1.424, C12 1.361
N20: C8 1.458, C12 1.266
C21: H4 1.083, N10 1.335, C29 1.390
C22: H6 1.082, N10 1.336, C11 1.390
C27: C5 1.520, H18 1.092, H19 1.089, H24 1.089
C28: C1 1.512, H3 1.089, C12 1.504, H13 1.090
C29: C1 1.391, H15 1.081, C21 1.390

Double bond: C12=N20
Aromatic bonds: C1:C11, C1:C29, N10:C21, N10:C22, C11:C22, C21:C29

SMILES: CCC/N=C(/Cc1ccncc1)OC

Atoms in the order of the SMILES: C27, C5, C8, N20, C12, C28, C1, C29, C21, N10, C22, C11, O16, C7

---

H1: at (-2.759, 1.783, 1.362)
C2: at (-1.793, -0.057, 0.803)
C3: at (-2.008, 1.443, 0.647)
H4: at (2.062, -0.311, 0.598)
H5: at (-2.360, 1.690, -0.355)
H6: at (-1.151, -1.424, 2.368)
H7: at (-0.586, -1.666, -0.077)
H8: at (-0.220, 1.170, -1.141)
H9: at (-2.985, -1.870, 0.658)
H10: at (-0.388, 0.169, 2.445)
H11: at (1.934, -2.398, -2.470)
C12: at (2.810, 0.031, -0.118)
H13: at (1.438, -2.263, -0.725)
C14: at (-1.320, -0.355, 2.230)
C15: at (2.442, -0.454, -1.500)
C16: at (2.895, 1.491, -0.049)
C17: at (0.994, -0.453, -1.934)
H18: at (0.851, -0.228, -2.983)
H19: at (-3.869, -0.470, 1.273)
H20: at (-1.088, 1.996, 0.834)
C21: at (-0.759, -0.595, -0.154)
C22: at (1.695, -1.750, -1.641)
C23: at (2.954, 2.695, -0.018)
H24: at (3.765, -0.400, 0.185)
H25: at (3.006, 3.754, 0.014)
H26: at (-3.486, -0.589, -0.451)
H27: at (-2.069, -0.034, 2.955)
H28: at (3.164, -0.214, -2.268)
C29: at (-3.114, -0.792, 0.555)
C30: at (-0.055, 0.103, -1.044)

Bonds of each atom but hydrogen, with their lengths:
C2: C3 1.523, C14 1.533, C21 1.508, C29 1.532
C3: H1 1.091, C2 1.523, H5 1.090, H20 1.090
C12: H4 1.090, C15 1.510, C16 1.464, H24 1.091
C14: C2 1.533, H6 1.091, H10 1.091, H27 1.091
C15: C12 1.510, C17 1.512, C22 1.502, H28 1.081
C16: C12 1.464, C23 1.206
C17: C15 1.512, H18 1.082, C22 1.503, C30 1.484
C21: C2 1.508, H7 1.088, C30 1.332
C22: H11 1.079, H13 1.081, C15 1.502, C17 1.503
C23: C16 1.206, H25 1.061
C29: C2 1.532, H9 1.091, H19 1.091, H26 1.092
C30: H8 1.084, C17 1.484, C21 1.332

Double bond: C21=C30
Triple bond: C16#C23

SMILES: C#CC[C@H]1C[C@H]1/C=C/C(C)(C)C

Atoms in the order of the SMILES: C23, C16, C12, C15, C22, C17, C30, C21, C2, C29, C3, C14